# Calculated geometry (gas phase, Å, at the energy minimum)

## CC(=O)N[C@@H]1[C@@H](N)[C@H]2OCC[C@@H]2C[C@H](F)[C@@H]1C(C)=O, C13H21FN2O3

40
C13H21FN2O3
C -2.1961 -1.3559 3.5134
C -1.4578 -1.6939 2.2437
O -1.1406 -2.8406 1.9640
N -1.1723 -0.6420 1.4333
C -0.4469 -0.8372 0.1942
C 1.0731 -0.6842 0.3633
N 1.7217 -1.4830 -0.6751
C 1.6006 0.7427 0.3001
O 2.9996 0.6941 0.6181
C 3.7498 1.4414 -0.3412
C 2.7392 2.3076 -1.0681
C 1.5074 1.4070 -1.0738
C 0.2044 2.1400 -1.3572
C -1.0630 1.4706 -0.8626
F -1.2538 1.8567 0.4837
C -1.0987 -0.0512 -0.9590
C -2.5385 -0.5493 -1.1401
C -2.7419 -2.0367 -1.2685
O -3.4716 0.2203 -1.1904
H -3.0616 -2.0087 3.5933
H -1.5430 -1.5632 4.3585
H -2.5170 -0.3176 3.5541
H -1.4486 0.2865 1.6945
H -0.5806 -1.8944 -0.0323
H 1.2982 -1.0558 1.3691
H 2.7245 -1.3674 -0.5823
H 1.5332 -2.4632 -0.5040
H 1.0944 1.3483 1.0579
H 4.5121 2.0090 0.1889
H 4.2448 0.7531 -1.0330
H 2.5329 3.2138 -0.4952
H 3.0679 2.5949 -2.0656
H 1.6531 0.6235 -1.8198
H 0.1066 2.2885 -2.4346
H 0.2226 3.1347 -0.9064
H -1.9271 1.8687 -1.3889
H -0.5538 -0.3417 -1.8646
H -2.6636 -2.5082 -0.2872
H -3.7308 -2.2217 -1.6759
H -1.9788 -2.4856 -1.9041

Rotational constants (GHz): 0.546, 0.297, 0.246

## CC(=O)N[C@@H]1[C@@H](N)[C@H]2OCC[C@H]2C[C@H](F)[C@H]1C(C)=O, C13H21FN2O3

40
C13H21FN2O3
C -1.4154 2.4588 3.5625
C -1.1293 2.1262 2.1215
O -1.5890 2.7813 1.1962
N -0.3140 1.0664 1.9046
C 0.0222 0.6747 0.5467
C -1.2299 0.1060 -0.1888
N -1.5620 0.9678 -1.3189
C -1.1045 -1.3451 -0.6471
O -2.3580 -1.6853 -1.2463
C -2.1056 -2.5762 -2.3247
C -0.8169 -2.0634 -2.9332
C -0.0059 -1.6965 -1.6884
C 1.0158 -0.6032 -1.9529
C 1.9258 -0.3042 -0.7854
F 2.9177 -1.2919 -0.7005
C 1.2446 -0.2670 0.5713
C 2.2065 0.1302 1.6868
C 3.2660 1.1585 1.4100
O 2.0685 -0.3601 2.7890
H -0.9645 3.4227 3.7899
H -2.4905 2.5556 3.6890
H -1.0307 1.7127 4.2541
H 0.0259 0.5212 2.6789
H 0.2975 1.5895 0.0137
H -2.0312 0.1000 0.5579
H -2.3942 0.5954 -1.7602
H -1.7996 1.8806 -0.9458
H -0.9756 -1.9689 0.2438
H -1.9846 -3.5997 -1.9520
H -2.9653 -2.5412 -2.9892
H -0.3123 -2.7947 -3.5621
H -1.0180 -1.1669 -3.5215
H 0.5152 -2.5907 -1.3373
H 0.4875 0.3105 -2.2254
H 1.6533 -0.8859 -2.7928
H 2.4492 0.6351 -0.9720
H 0.9241 -1.2780 0.8262
H 2.8238 2.0410 0.9447
H 4.0026 0.7529 0.7164
H 3.7509 1.4315 2.3413

Rotational constants (GHz): 0.479, 0.325, 0.224